Deprotonation enthalpies, computed (isolated molecules, 298.15 K, from a machine-learned potential, ±1.8 kJ/mol):

**C=CCC(=O)CBr**

ion formed: atom, deprotonation enthalpy (kJ/mol)
- C=C[CH-]C(=O)CBr: C, 1437.7
- C=CCC(=O)[CH-]Br: C, 1483.4

**C#Cc1cc(O)no1**

- C#Cc1cc([O-])no1: O, 1419.8
- [C-]#Cc1cc(O)no1: C, 1501.3

**C=C=CCB(O)O**

- C=C=CCB([O-])O: O, 1485.5

**Clc1cn[nH]c1**

- Clc1cn[n-]c1: N, 1444.8